One bond to hydrogen stretched or pressed, calculated positions (Å) and forces (kJ/mol/Å, ±0.9). Atoms in the order of the SMILES, hydrogens last

molecule             bond    relaxed length (Å)  length (Å)  force on H, away from its neighbour (kJ/mol/Å)  energy above the relaxed shape (kJ/mol)
COC[C@@H](C=O)CCC#N  C7–H18  1.090               1.002       359.4                                           14.5

**COC[C@@H](C=O)CCC#N**

21
positions, forces
C -1.087 3.016 -0.339 -2.0 -0.1 -1.0
O -0.316 1.836 -0.380 1.9 0.2 0.0
C -1.110 0.686 -0.215 -0.8 -0.8 2.5
C -0.199 -0.526 -0.289 5.1 0.5 -7.4
C 0.409 -0.580 -1.672 -0.8 -0.7 0.9
O 1.583 -0.734 -1.901 -0.9 0.4 -0.2
C 0.852 -0.535 0.813 148.7 -78.6 -295.1
C 1.561 -1.884 0.962 6.0 -1.9 -8.4
C 0.617 -2.953 1.288 -6.9 -6.7 2.4
N -0.171 -3.764 1.533 5.8 6.4 -2.1
H -0.407 3.851 -0.472 0.3 0.7 0.2
H -1.832 3.025 -1.140 0.1 0.3 0.7
H -1.602 3.116 0.621 0.5 -0.2 -0.3
H -1.874 0.637 -1.002 -0.6 -0.2 0.0
H -1.628 0.709 0.752 -0.1 0.4 -0.6
H -0.846 -1.408 -0.202 -0.9 -1.2 0.3
H -0.314 -0.468 -2.501 0.3 0.0 -0.8
H 0.415 -0.295 1.682 -158.0 85.2 311.4
H 1.600 0.225 0.598 2.9 -2.8 -6.2
H 2.076 -2.142 0.038 -0.6 -0.7 2.7
H 2.307 -1.833 1.753 0.0 0.0 1.1